Calculated isomers (gas phase, 298.15 K)

C6H8O4 (±0.5 kcal/mol)

isomer	ΔH relative to the lowest isomer listed (kcal/mol)
CC(=O)O[C@H]1CCC(=O)O1	0.0
CC(=O)CCC(=O)C(=O)O	9.4
CC(=O)OC(=O)CCC=O	11.6
COC(=O)C(=O)CCC=O	28.9

C8H17NO (±0.5 kcal/mol)

isomer	ΔH relative to the lowest isomer listed (kcal/mol)
CCCCCCNC(C)=O	0.0
CCC(=O)N(C)CC(C)C	5.2
NC[C@@H]1CC[C@@H](CO)CC1	12.9
C/N=C(\COC)C(C)(C)C	39.0

C5H7F2NO2 (±0.2 kcal/mol)

isomer	ΔH relative to the lowest isomer listed (kcal/mol)
C/N=C(\CC(F)F)C(=O)O	0.0
C/N=C(/CC(F)F)C(=O)O	5.4